## Calculated conformers (isolated molecules, atoms numbered as in the SMILES, hydrogens last, ±0.004 eV)

### O=[N+]([O-])[C@@H]1CCC[C@@H](c2ccccc2)N1

conformer,shape,energy above the lowest (eV)
1,O1-N2-C4-C5 141°; C7-C8-C9-C10 75°; N2 on C4 axial; C9 on C8 equatorial,0.000
2,O1-N2-C4-C5 125°; C7-C8-C9-C10 -111°,0.238

### O=[N+]([O-])[C@@H]1CCC[C@H](c2ccccc2)N1

conformer,shape,energy above the lowest (eV)
1,O1-N2-C4-C5 165°; C7-C8-C9-C10 -77°; N2 on C4 equatorial; C9 on C8 equatorial,0.000
2,O1-N2-C4-C5 86°; C7-C8-C9-C10 121°; N2 on C4 equatorial; C9 on C8 equatorial,0.084
3,O1-N2-C4-C5 137°; C7-C8-C9-C10 -66°,0.089
4,O1-N2-C4-C5 7°; C7-C8-C9-C10 105°,0.221